Bond dissociation enthalpy by substituent, computed (isolated molecules, 298.15 K, ±2 kJ/mol):

substituent	molecule	product	bond dissociation enthalpy (kJ/mol)
4-nitrophenyl	O=[N+]([O-])c1ccc(CC(CO)c2ccco2)cc1	[O]CC(Cc1ccc([N+](=O)[O-])cc1)c1ccco1 + [H]	440.0
H	CC(CO)c1ccco1	CC(C[O])c1ccco1 + [H]	441.2
dihydroxyboryl	OCC(CB(O)O)c1ccco1	[O]CC(CB(O)O)c1ccco1 + [H]	442.0
methoxy	COCC(CO)c1ccco1	COCC(C[O])c1ccco1 + [H]	443.7
2-furyl	OCC(Cc1ccco1)c1ccco1	[O]CC(Cc1ccco1)c1ccco1 + [H]	445.6
hydroxy	OCC(CO)c1ccco1	[O]CC(CO)c1ccco1 + [H]	447.3
acetoxy	CC(=O)OCC(CO)c1ccco1	CC(=O)OCC(C[O])c1ccco1 + [H]	448.0

substituent	molecule	product	bond dissociation enthalpy (kJ/mol)
methylthio	CSC(CO)CC(F)(F)F	CSC([CH]O)CC(F)(F)F + [H]	389.5
tert-butyl	CC(C)(C)C(CO)CC(F)(F)F	CC(C)(C)C([CH]O)CC(F)(F)F + [H]	392.8
amino	NC(CO)CC(F)(F)F	NC([CH]O)CC(F)(F)F + [H]	395.8
mercapto	OCC(S)CC(F)(F)F	O[CH]C(S)CC(F)(F)F + [H]	396.4
propargyl	C#CCC(CO)CC(F)(F)F	C#CCC([CH]O)CC(F)(F)F + [H]	398.4
H	OCCCC(F)(F)F	O[CH]CCC(F)(F)F + [H]	399.2
methyl	CC(CO)CC(F)(F)F	CC([CH]O)CC(F)(F)F + [H]	399.7
trifluoromethoxy	OCC(CC(F)(F)F)OC(F)(F)F	O[CH]C(CC(F)(F)F)OC(F)(F)F + [H]	401.2
fluoro	OCC(F)CC(F)(F)F	O[CH]C(F)CC(F)(F)F + [H]	403.3

substituent	molecule	product	bond dissociation enthalpy (kJ/mol)
methoxycarbonyl	COC(=O)c1cccc(CO)n1	COC(=O)c1cc[c]c(CO)n1 + [H]	475.0
tert-butyl	CC(C)(C)c1cccc(CO)n1	CC(C)(C)c1cc[c]c(CO)n1 + [H]	475.3
benzyl	OCc1cccc(Cc2ccccc2)n1	OCc1[c]ccc(Cc2ccccc2)n1 + [H]	475.3
methyl	Cc1cccc(CO)n1	Cc1cc[c]c(CO)n1 + [H]	475.4
formyl	O=Cc1cccc(CO)n1	O=Cc1cc[c]c(CO)n1 + [H]	475.5
ethynyl	C#Cc1cccc(CO)n1	C#Cc1cc[c]c(CO)n1 + [H]	475.6
phenyl	OCc1cccc(-c2ccccc2)n1	OCc1[c]ccc(-c2ccccc2)n1 + [H]	475.7
cyclopropyl	OCc1cccc(C2CC2)n1	OCc1[c]ccc(C2CC2)n1 + [H]	476.2
carbamoyl	NC(=O)c1cccc(CO)n1	NC(=O)c1cc[c]c(CO)n1 + [H]	476.3
methylsulfonyl	CS(=O)(=O)c1cccc(CO)n1	CS(=O)(=O)c1cc[c]c(CO)n1 + [H]	476.4
hydroxymethyl	OCc1cccc(CO)n1	OCc1[c]ccc(CO)n1 + [H]	476.5
cyano	N#Cc1cccc(CO)n1	N#Cc1cc[c]c(CO)n1 + [H]	476.6
methylthio	CSc1cccc(CO)n1	CSc1cc[c]c(CO)n1 + [H]	477.6
bromo	OCc1cccc(Br)n1	OCc1[c]ccc(Br)n1 + [H]	477.7
mercapto	OCc1cccc(S)n1	OCc1[c]ccc(S)n1 + [H]	478.0
acetamido	CC(=O)Nc1cccc(CO)n1	CC(=O)Nc1cc[c]c(CO)n1 + [H]	478.8
amino	Nc1cccc(CO)n1	Nc1cc[c]c(CO)n1 + [H]	479.8
dimethylamino	CN(C)c1cccc(CO)n1	CN(C)c1cc[c]c(CO)n1 + [H]	479.8
methoxy	COc1cccc(CO)n1	COc1cc[c]c(CO)n1 + [H]	480.0
hydroxy	OCc1cccc(O)n1	OCc1[c]ccc(O)n1 + [H]	480.6